Computed enthalpies of homolysis (gas phase, 298.15 K, ±0.6 kcal/mol):

Clc1ccc2ccccc2c1

{"bond": "C-Cl", "radicals_formed": "chlorine atom, [Cl] + [c]1ccc2ccccc2c1", "enthalpy_of_homolysis_kcal_per_mol": 97.1}
{"bond": "C-H", "radicals_formed": "Clc1[c]cc2ccccc2c1 + hydrogen atom, [H]", "enthalpy_of_homolysis_kcal_per_mol": 114.6}
{"bond": "C-H", "radicals_formed": "Clc1c[c]c2ccccc2c1 + hydrogen atom, [H]", "enthalpy_of_homolysis_kcal_per_mol": 113.3}
{"bond": "C-H", "radicals_formed": "Clc1ccc2[c]cccc2c1 + hydrogen atom, [H]", "enthalpy_of_homolysis_kcal_per_mol": 113.2}
{"bond": "C-H", "radicals_formed": "Clc1ccc2c[c]ccc2c1 + hydrogen atom, [H]", "enthalpy_of_homolysis_kcal_per_mol": 113.0}
{"bond": "C-H", "radicals_formed": "Clc1ccc2cc[c]cc2c1 + hydrogen atom, [H]", "enthalpy_of_homolysis_kcal_per_mol": 112.9}
{"bond": "C-H", "radicals_formed": "Clc1ccc2ccc[c]c2c1 + hydrogen atom, [H]", "enthalpy_of_homolysis_kcal_per_mol": 113.3}
{"bond": "C-H", "radicals_formed": "Clc1[c]c2ccccc2cc1 + hydrogen atom, [H]", "enthalpy_of_homolysis_kcal_per_mol": 114.9}

Clc1cccc2ccc(-c3ccccc3)cc12

{"bond": "C-Cl", "radicals_formed": "chlorine atom, [Cl] + [c]1cccc2ccc(-c3ccccc3)cc12", "enthalpy_of_homolysis_kcal_per_mol": 97.3}
{"bond": "C-C", "radicals_formed": "Clc1cccc2cc[c]cc12 + phenyl radical, [c]1ccccc1", "enthalpy_of_homolysis_kcal_per_mol": 118.5}
{"bond": "C-H", "radicals_formed": "Clc1[c]ccc2ccc(-c3ccccc3)cc12 + hydrogen atom, [H]", "enthalpy_of_homolysis_kcal_per_mol": 114.4}
{"bond": "C-H", "radicals_formed": "Clc1c[c]cc2ccc(-c3ccccc3)cc12 + hydrogen atom, [H]", "enthalpy_of_homolysis_kcal_per_mol": 113.1}
{"bond": "C-H", "radicals_formed": "Clc1cc[c]c2ccc(-c3ccccc3)cc12 + hydrogen atom, [H]", "enthalpy_of_homolysis_kcal_per_mol": 113.6}
{"bond": "C-H", "radicals_formed": "Clc1cccc2[c]cc(-c3ccccc3)cc12 + hydrogen atom, [H]", "enthalpy_of_homolysis_kcal_per_mol": 113.2}
{"bond": "C-H", "radicals_formed": "Clc1cccc2c[c]c(-c3ccccc3)cc12 + hydrogen atom, [H]", "enthalpy_of_homolysis_kcal_per_mol": 112.7}
{"bond": "C-H", "radicals_formed": "Clc1cccc2ccc(-c3[c]cccc3)cc12 + hydrogen atom, [H]", "enthalpy_of_homolysis_kcal_per_mol": 112.3}
{"bond": "C-H", "radicals_formed": "Clc1cccc2ccc(-c3c[c]ccc3)cc12 + hydrogen atom, [H]", "enthalpy_of_homolysis_kcal_per_mol": 112.6}
{"bond": "C-H", "radicals_formed": "Clc1cccc2ccc(-c3cc[c]cc3)cc12 + hydrogen atom, [H]", "enthalpy_of_homolysis_kcal_per_mol": 113.0}
{"bond": "C-H", "radicals_formed": "Clc1cccc2ccc(-c3ccccc3)[c]c12 + hydrogen atom, [H]", "enthalpy_of_homolysis_kcal_per_mol": 113.4}

Clc1cccc2ccc(C3CC3)cc12

{"bond": "C-Cl", "radicals_formed": "chlorine atom, [Cl] + [c]1cccc2ccc(C3CC3)cc12", "enthalpy_of_homolysis_kcal_per_mol": 97.4}
{"bond": "C-C", "radicals_formed": "Clc1cccc2cc[c]cc12 + [CH]1CC1", "enthalpy_of_homolysis_kcal_per_mol": 113.3}
{"bond": "C-H", "radicals_formed": "Clc1[c]ccc2ccc(C3CC3)cc12 + hydrogen atom, [H]", "enthalpy_of_homolysis_kcal_per_mol": 114.3}
{"bond": "C-H", "radicals_formed": "Clc1c[c]cc2ccc(C3CC3)cc12 + hydrogen atom, [H]", "enthalpy_of_homolysis_kcal_per_mol": 113.1}
{"bond": "C-H", "radicals_formed": "Clc1cc[c]c2ccc(C3CC3)cc12 + hydrogen atom, [H]", "enthalpy_of_homolysis_kcal_per_mol": 113.6}
{"bond": "C-H", "radicals_formed": "Clc1cccc2[c]cc(C3CC3)cc12 + hydrogen atom, [H]", "enthalpy_of_homolysis_kcal_per_mol": 113.0}
{"bond": "C-H", "radicals_formed": "Clc1cccc2c[c]c(C3CC3)cc12 + hydrogen atom, [H]", "enthalpy_of_homolysis_kcal_per_mol": 112.2}
{"bond": "C-H", "radicals_formed": "Clc1cccc2ccc([C]3CC3)cc12 + hydrogen atom, [H]", "enthalpy_of_homolysis_kcal_per_mol": 96.7}
{"bond": "C-H", "radicals_formed": "Clc1cccc2ccc(C3[CH]C3)cc12 + hydrogen atom, [H]", "enthalpy_of_homolysis_kcal_per_mol": 108.4}
{"bond": "C-H", "radicals_formed": "Clc1cccc2ccc(C3CC3)[c]c12 + hydrogen atom, [H]", "enthalpy_of_homolysis_kcal_per_mol": 113.2}

FC(F)(F)c1ccc2cccc(C(F)(F)F)c2c1

{"bond": "C-F", "radicals_formed": "fluorine atom, [F] + F[C](F)c1ccc2cccc(C(F)(F)F)c2c1", "enthalpy_of_homolysis_kcal_per_mol": 117.8}
{"bond": "C-C", "radicals_formed": "F[C](F)F + FC(F)(F)c1cccc2cc[c]cc12", "enthalpy_of_homolysis_kcal_per_mol": 110.3}
{"bond": "C-C", "radicals_formed": "FC(F)(F)c1ccc2ccc[c]c2c1 + F[C](F)F", "enthalpy_of_homolysis_kcal_per_mol": 109.2}
{"bond": "C-F", "radicals_formed": "F[C](F)c1cccc2ccc(C(F)(F)F)cc12 + fluorine atom, [F]", "enthalpy_of_homolysis_kcal_per_mol": 117.8}
{"bond": "C-H", "radicals_formed": "FC(F)(F)c1[c]cc2cccc(C(F)(F)F)c2c1 + hydrogen atom, [H]", "enthalpy_of_homolysis_kcal_per_mol": 114.5}
{"bond": "C-H", "radicals_formed": "FC(F)(F)c1c[c]c2cccc(C(F)(F)F)c2c1 + hydrogen atom, [H]", "enthalpy_of_homolysis_kcal_per_mol": 113.9}
{"bond": "C-H", "radicals_formed": "FC(F)(F)c1ccc2[c]ccc(C(F)(F)F)c2c1 + hydrogen atom, [H]", "enthalpy_of_homolysis_kcal_per_mol": 113.6}
{"bond": "C-H", "radicals_formed": "FC(F)(F)c1ccc2c[c]cc(C(F)(F)F)c2c1 + hydrogen atom, [H]", "enthalpy_of_homolysis_kcal_per_mol": 113.7}
{"bond": "C-H", "radicals_formed": "FC(F)(F)c1ccc2cc[c]c(C(F)(F)F)c2c1 + hydrogen atom, [H]", "enthalpy_of_homolysis_kcal_per_mol": 114.2}
{"bond": "C-H", "radicals_formed": "FC(F)(F)c1[c]c2c(C(F)(F)F)cccc2cc1 + hydrogen atom, [H]", "enthalpy_of_homolysis_kcal_per_mol": 114.6}

FC(F)(F)c1ccc2cccc(Cl)c2c1

{"bond": "C-F", "radicals_formed": "fluorine atom, [F] + F[C](F)c1ccc2cccc(Cl)c2c1", "enthalpy_of_homolysis_kcal_per_mol": 118.0}
{"bond": "C-C", "radicals_formed": "F[C](F)F + Clc1cccc2cc[c]cc12", "enthalpy_of_homolysis_kcal_per_mol": 110.6}
{"bond": "C-Cl", "radicals_formed": "FC(F)(F)c1ccc2ccc[c]c2c1 + chlorine atom, [Cl]", "enthalpy_of_homolysis_kcal_per_mol": 97.0}
{"bond": "C-H", "radicals_formed": "FC(F)(F)c1[c]cc2cccc(Cl)c2c1 + hydrogen atom, [H]", "enthalpy_of_homolysis_kcal_per_mol": 114.5}
{"bond": "C-H", "radicals_formed": "FC(F)(F)c1c[c]c2cccc(Cl)c2c1 + hydrogen atom, [H]", "enthalpy_of_homolysis_kcal_per_mol": 113.8}
{"bond": "C-H", "radicals_formed": "FC(F)(F)c1ccc2[c]ccc(Cl)c2c1 + hydrogen atom, [H]", "enthalpy_of_homolysis_kcal_per_mol": 114.0}
{"bond": "C-H", "radicals_formed": "FC(F)(F)c1ccc2c[c]cc(Cl)c2c1 + hydrogen atom, [H]", "enthalpy_of_homolysis_kcal_per_mol": 113.2}
{"bond": "C-H", "radicals_formed": "FC(F)(F)c1ccc2cc[c]c(Cl)c2c1 + hydrogen atom, [H]", "enthalpy_of_homolysis_kcal_per_mol": 114.7}
{"bond": "C-H", "radicals_formed": "FC(F)(F)c1[c]c2c(Cl)cccc2cc1 + hydrogen atom, [H]", "enthalpy_of_homolysis_kcal_per_mol": 115.1}

FC(F)(F)c1cccc2ccc(Cl)cc12

{"bond": "C-F", "radicals_formed": "fluorine atom, [F] + F[C](F)c1cccc2ccc(Cl)cc12", "enthalpy_of_homolysis_kcal_per_mol": 118.0}
{"bond": "C-C", "radicals_formed": "F[C](F)F + Clc1ccc2ccc[c]c2c1", "enthalpy_of_homolysis_kcal_per_mol": 109.5}
{"bond": "C-Cl", "radicals_formed": "FC(F)(F)c1cccc2cc[c]cc12 + chlorine atom, [Cl]", "enthalpy_of_homolysis_kcal_per_mol": 96.8}
{"bond": "C-H", "radicals_formed": "FC(F)(F)c1[c]ccc2ccc(Cl)cc12 + hydrogen atom, [H]", "enthalpy_of_homolysis_kcal_per_mol": 114.0}
{"bond": "C-H", "radicals_formed": "FC(F)(F)c1c[c]cc2ccc(Cl)cc12 + hydrogen atom, [H]", "enthalpy_of_homolysis_kcal_per_mol": 113.7}
{"bond": "C-H", "radicals_formed": "FC(F)(F)c1cc[c]c2ccc(Cl)cc12 + hydrogen atom, [H]", "enthalpy_of_homolysis_kcal_per_mol": 113.5}
{"bond": "C-H", "radicals_formed": "FC(F)(F)c1cccc2[c]cc(Cl)cc12 + hydrogen atom, [H]", "enthalpy_of_homolysis_kcal_per_mol": 113.5}
{"bond": "C-H", "radicals_formed": "FC(F)(F)c1cccc2c[c]c(Cl)cc12 + hydrogen atom, [H]", "enthalpy_of_homolysis_kcal_per_mol": 114.8}
{"bond": "C-H", "radicals_formed": "FC(F)(F)c1cccc2ccc(Cl)[c]c12 + hydrogen atom, [H]", "enthalpy_of_homolysis_kcal_per_mol": 114.9}